**Calculated reaction thermochemistry (gas phase, 298.15 K, machine-learned potential, ±0.5 kcal/mol)**

{"reaction": "COC(CO)CC(C)=O + C#N -> COC(CO)CC(C)(O)C#N", "reaction_enthalpy_kcal_per_mol": -11.7}
{"reaction": "CC(C)N(C)C + C -> CC + CCN(C)C", "reaction_enthalpy_kcal_per_mol": 3.4}
{"reaction": "O=C(Br)CS + C -> CCS + O=CBr", "reaction_enthalpy_kcal_per_mol": 8.6}
{"reaction": "C[N+](C)([O-])CCO -> C[N+](C)([O-])CC=O + [H][H]", "reaction_enthalpy_kcal_per_mol": 24.9}
{"reaction": "C=CC1CCCCN1 + Br -> CC(Br)C1CCCCN1", "reaction_enthalpy_kcal_per_mol": -20.3}
{"reaction": "O=C1CCC(F)CC1S + CO -> COC1(O)CCC(F)CC1S", "reaction_enthalpy_kcal_per_mol": -14.7}
{"reaction": "CCC(Br)Br + C -> BrCBr + CCC", "reaction_enthalpy_kcal_per_mol": 7.1}
{"reaction": "CC(=C[N+](=O)[O-])CC#N + Br -> CC(CC#N)C(Br)[N+](=O)[O-]", "reaction_enthalpy_kcal_per_mol": -13.1}
{"reaction": "O=[N+]([O-])C1CCCO1 + 3 [H][H] -> NC1CCCO1 + 2 O", "reaction_enthalpy_kcal_per_mol": -106.0}
{"reaction": "CCc1coc(Br)n1 + O[N+](=O)[O-] -> CCc1nc(Br)oc1[N+](=O)[O-] + O", "reaction_enthalpy_kcal_per_mol": -22.8}
{"reaction": "NC(=O)CO[N+](=O)[O-] + ClCl -> NC(=O)C(Cl)O[N+](=O)[O-] + Cl", "reaction_enthalpy_kcal_per_mol": -25.1}
{"reaction": "CC(O)[Si](C)(C)C + C -> CC + C[Si](C)(C)CO", "reaction_enthalpy_kcal_per_mol": 5.2}